Bonds broken and formed (computed, gas phase, 298.15 K, bond dissociation enthalpies in kJ/mol, machine-learned potential, ±2 kJ/mol):

O=C(O)c1ccnc(C(F)(F)F)c1 + C -> CC(F)(F)F + O=C(O)c1ccncc1
Broken: C-C in O=C(O)c1ccnc(C(F)(F)F)c1 432, C-H in C 438
Formed: C-C in CC(F)(F)F 430, C-H in O=C(O)c1ccncc1 451
ΔH = 870 - 881 = -11 kJ/mol

CPC(C)(C)C + [H][H] -> C + CPC(C)C
Broken: C-C in CPC(C)(C)C 348, H-H in [H][H] 435
Formed: C-H in C 438, C-H in CPC(C)C 392
ΔH = 783 - 830 = -47 kJ/mol

COC=CSC + OO -> CSC=CO + COO
Broken: C-O in COC=CSC 413, O-O in OO 210
Formed: C-O in CSC=CO 471, O-O in COO 184
ΔH = 623 - 655 = -32 kJ/mol

c1nc2c(o1)CCNC2 + Cl -> ClC1Cc2ocnc2CN1 + [H][H]
Broken: C-H in c1nc2c(o1)CCNC2 387, Cl-H in Cl 431
Formed: C-Cl in ClC1Cc2ocnc2CN1 344, H-H in [H][H] 435
ΔH = 818 - 779 = 39 kJ/mol